**Calculated tautomeric equilibria (isolated molecules, 298.15 K, from a machine-learned potential, ±0.4 kcal/mol)**

tautomer A: tautomer B; ΔH (A to B) (kcal/mol); ΔG (A to B) (kcal/mol)
CC=CCC(O)=CS: CCC=CC(=O)CS; -6.8; -7.0
CC=CC=C(O)CS: CCC=CC(=O)CS; -5.4; -5.8
CC=CCC(=O)CS: CCC=CC(=O)CS; -1.3; -1.0
CCC=CC(O)=CS: CCC=CC(=O)CS; -7.1; -7.6
OC(O)=CCC(F)S: O=C(O)CCC(F)S; -22.7; -23.5
COC(O)=CC1CC1: COC(=O)CC1CC1; -24.7; -25.4
CSC1=NNC(=S)C1: CSc1cc(S)[nH]n1; -4.6; -5.1
CSC1=NN=C(S)C1: CSc1cc(S)[nH]n1; -13.1; -13.3
CSc1cc(=S)[nH][nH]1: CSc1cc(S)[nH]n1; -12.3; -12.7
CSc1cc(S)n[nH]1: CSc1cc(S)[nH]n1; -1.4; -0.5